Electron affinities of radicals, computed (gas phase, 298.15 K, ±1.8 kJ/mol)

radical: anion | electron affinity (kJ/mol)
- O=C(Br)[CH]Br: O=C(Br)[CH-]Br | 291.8
- O=C(Br)[CH]C(F)(F)F: O=C(Br)[CH-]C(F)(F)F | 351.9
- N#C[CH]C(=O)Br: N#C[CH-]C(=O)Br | 356.8